Conformers (calculated, gas phase, atoms numbered as in the SMILES, hydrogens last, machine-learned potential, ±0.004 eV)

N#CC(O)(O)Cc1ccc(C(F)(F)F)cc1

| conformer | shape | relative energy (eV) |
| --- | --- | --- |
| 1 | C2-C3-O4-H17 -171°; C2-C3-O5-H18 -65°; C2-C3-C6-C7 172°; C3-C6-C7-C8 -96°; C9-C10-C11-F12 -154° | 0.000 |
| 2 | C2-C3-O4-H17 178°; C2-C3-O5-H18 57°; C2-C3-C6-C7 58°; C3-C6-C7-C8 -95°; C9-C10-C11-F12 -29° | 0.055 |
| 3 | C2-C3-O4-H17 59°; C2-C3-O5-H18 -180°; C2-C3-C6-C7 -59°; C3-C6-C7-C8 -90°; C9-C10-C11-F12 -85° | 0.072 |
| 4 | C2-C3-O4-H17 -59°; C2-C3-O5-H18 -179°; C2-C3-C6-C7 61°; C3-C6-C7-C8 -87°; C9-C10-C11-F12 -58° | 0.073 |
| 5 | C2-C3-O4-H17 51°; C2-C3-O5-H18 -50°; C2-C3-C6-C7 180°; C3-C6-C7-C8 -90°; C9-C10-C11-F12 -151° | 0.121 |

N#C[C@](O)(S)CC(=O)O

| conformer | shape | relative energy (eV) |
| --- | --- | --- |
| 1 | C2-C3-O4-H10 171°; C2-C3-S5-H11 65°; C2-C3-C6-C7 -174°; C3-C6-C7-O8 27°; C6-C7-O9-H14 -177°; hydrogen bond O4-H···O8 1.92 Å | 0.000 |
| 2 | C2-C3-O4-H10 67°; C2-C3-S5-H11 58°; C2-C3-C6-C7 -66°; C3-C6-C7-O8 -18°; C6-C7-O9-H14 178°; hydrogen bond O4-H···O8 1.97 Å | 0.008 |
| 3 | C2-C3-O4-H10 -76°; C2-C3-S5-H11 -174°; C2-C3-C6-C7 -179°; C3-C6-C7-O8 -23°; C6-C7-O9-H14 177° | 0.057 |
| 4 | C2-C3-O4-H10 -58°; C2-C3-S5-H11 -49°; C2-C3-C6-C7 60°; C3-C6-C7-O8 -1°; C6-C7-O9-H14 179° | 0.076 |
| 5 | C2-C3-O4-H10 171°; C2-C3-S5-H11 65°; C2-C3-C6-C7 174°; C3-C6-C7-O8 -129°; C6-C7-O9-H14 -179° | 0.097 |

N#C[C@](O)(S)CCF

| conformer | shape | relative energy (eV) |
| --- | --- | --- |
| 1 | C2-C3-O4-H9 168°; C2-C3-S5-H10 58°; C2-C3-C6-C7 174°; C3-C6-C7-F8 58° | 0.000 |
| 2 | C2-C3-O4-H9 77°; C2-C3-S5-H10 62°; C2-C3-C6-C7 -54°; C3-C6-C7-F8 -59° | 0.007 |
| 3 | C2-C3-O4-H9 -72°; C2-C3-S5-H10 -169°; C2-C3-C6-C7 -169°; C3-C6-C7-F8 -70° | 0.012 |
| 4 | C2-C3-O4-H9 -67°; C2-C3-S5-H10 -176°; C2-C3-C6-C7 -64°; C3-C6-C7-F8 178° | 0.025 |
| 5 | C2-C3-O4-H9 -64°; C2-C3-S5-H10 34°; C2-C3-C6-C7 -70°; C3-C6-C7-F8 67° | 0.062 |

N#C[C@](O)([SiH3])CC(=O)O

| conformer | shape | relative energy (eV) |
| --- | --- | --- |
| 1 | C2-C3-O4-H10 66°; C2-C3-C6-C7 -65°; C3-C6-C7-O8 -18°; C6-C7-O9-H16 178°; hydrogen bond O4-H···O8 2.00 Å | 0.000 |
| 2 | C2-C3-O4-H10 66°; C2-C3-C6-C7 -54°; C3-C6-C7-O8 144°; C6-C7-O9-H16 178° | 0.102 |
| 3 | C2-C3-O4-H10 -70°; C2-C3-C6-C7 72°; C3-C6-C7-O8 23°; C6-C7-O9-H16 -178° | 0.107 |
| 4 | C2-C3-O4-H10 48°; C2-C3-C6-C7 173°; C3-C6-C7-O8 -39°; C6-C7-O9-H16 178° | 0.134 |
| 5 | C2-C3-O4-H10 167°; C2-C3-C6-C7 172°; C3-C6-C7-O8 -122°; C6-C7-O9-H16 -179° | 0.193 |

N#C[C@](O)([SiH3])CC(F)F

| conformer | shape | relative energy (eV) |
| --- | --- | --- |
| 1 | C2-C3-O4-H10 71°; C2-C3-C6-C7 -51°; C3-C6-C7-F8 -174° | 0.000 |
| 2 | C2-C3-O4-H10 -65°; C2-C3-C6-C7 58°; C3-C6-C7-F8 64° | 0.064 |
| 3 | C2-C3-O4-H10 -56°; C2-C3-C6-C7 178°; C3-C6-C7-F8 172° | 0.070 |
| 4 | C2-C3-O4-H10 62°; C2-C3-C6-C7 58°; C3-C6-C7-F8 67° | 0.087 |
| 5 | C2-C3-O4-H10 -51°; C2-C3-C6-C7 -66°; C3-C6-C7-F8 -175° | 0.093 |

N#C[C@](O)([SiH3])CC1CC1

| conformer | shape | relative energy (eV) |
| --- | --- | --- |
| 1 | C2-C3-O4-H10 73°; C2-C3-C6-C7 -63°; C3-C6-C7-C8 -156° | 0.000 |
| 2 | C2-C3-O4-H10 -57°; C2-C3-C6-C7 62°; C3-C6-C7-C8 90° | 0.041 |
| 3 | C2-C3-O4-H10 59°; C2-C3-C6-C7 -68°; C3-C6-C7-C8 152° | 0.044 |
| 4 | C2-C3-O4-H10 55°; C2-C3-C6-C7 175°; C3-C6-C7-C8 -93° | 0.050 |
| 5 | C2-C3-O4-H10 -53°; C2-C3-C6-C7 -58°; C3-C6-C7-C8 158° | 0.063 |